Computed geometry (gas phase, Å, at the energy minimum)

**FC/C=C/C[SiH3], C4H9FSi**

Rotational constants (GHz): 6.829, 1.014, 0.932

15
FC/C=C/C[SiH3]
H 2.33 0.84 1.67
F 0.06 -0.94 -3.14
H 1.24 2.43 0.23
H -1.49 0.23 -1.20
H -0.52 -0.02 2.27
C -0.48 -1.55 -2.01
H -1.39 -2.05 -2.33
C -0.76 -0.53 -0.96
C -0.15 -0.53 0.23
H 0.91 2.54 2.62
C -0.38 0.47 1.31
H -1.27 1.07 1.10
H 0.24 -2.29 -1.66
Si 1.10 1.63 1.46
H 0.58 -1.31 0.43

**ONc1ncn[nH]1, C2H4N4O**

Rotational constants (GHz): 7.890, 2.168, 1.726

11
ONc1ncn[nH]1
O 0.26 -0.88 2.06
N 0.67 0.29 1.37
H -0.16 -0.53 2.85
N 0.75 0.88 -0.95
N -1.08 -0.25 -1.67
H -1.42 -1.09 0.20
H 0.04 0.93 -2.98
C -0.09 0.56 -1.98
C 0.22 0.23 0.05
H 1.68 0.31 1.38
N -0.87 -0.45 -0.33

**COC[C@H]1CCC[C@H](OC)[C@@H]1C(=O)O, C10H18O4**

Rotational constants (GHz): 0.943, 0.542, 0.399

32
COC[C@H]1CCC[C@H](OC)[C@@H]1C(=O)O
C -0.80 -2.19 0.33
H 1.64 1.05 -4.30
H 0.47 -2.49 2.06
H -0.63 -1.50 3.71
H 1.34 -2.17 0.58
C -0.79 -1.36 -0.95
C -0.70 0.14 -0.67
H 1.43 0.24 -0.34
C 0.57 1.89 0.64
C 0.45 -1.90 1.15
H -1.26 0.09 4.17
O 1.71 2.17 1.30
O -0.54 0.03 2.29
H 1.66 3.10 1.54
C 0.69 1.31 -3.85
H 0.06 -1.66 -1.57
H -1.69 -1.55 -1.54
H -1.69 -1.94 0.92
H -0.72 1.99 -1.80
H 1.48 -0.22 2.02
H -1.48 0.61 -2.61
C 0.51 0.44 0.22
C -0.64 0.91 -1.98
H 0.65 2.40 -3.70
C -0.47 -0.42 3.62
C 0.54 -0.42 1.49
H -0.86 -3.25 0.09
O -0.27 2.73 0.44
H -1.60 0.46 -0.14
H 0.49 -0.17 4.07
H -0.12 1.03 -4.54
O 0.58 0.62 -2.64

**COC[C@H]1CCC[C@@H](OC)[C@H]1C(=O)O, C10H18O4**

Rotational constants (GHz): 1.112, 0.421, 0.371

32
COC[C@H]1CCC[C@@H](OC)[C@H]1C(=O)O
H 2.51 -1.23 3.32
C 0.67 -0.68 1.32
H -2.71 1.41 -3.71
C 1.98 -0.38 -0.78
O -1.89 -0.20 -2.68
H 1.32 -2.52 3.04
H -1.41 -0.25 1.19
H 0.51 -1.73 1.04
C 1.46 -1.51 3.42
O -0.71 2.51 0.37
H 0.75 0.14 -2.48
C -0.44 1.62 1.13
H 0.91 1.42 -1.28
C 0.80 0.34 -1.41
O -0.12 1.89 2.41
H -3.89 0.32 -2.93
H -2.63 0.39 -0.85
C -0.49 0.13 0.75
C -2.93 0.36 -3.46
O 0.61 -0.60 2.74
H 0.13 1.06 2.85
H 2.16 0.83 1.01
C -0.52 -0.09 -0.77
H 1.19 -1.47 4.47
H 2.82 -0.79 1.17
C -1.73 0.51 -1.47
H -1.58 1.57 -1.66
C 2.00 -0.22 0.74
H 1.93 -1.44 -1.02
H -3.00 -0.22 -4.37
H -0.62 -1.18 -0.91
H 2.92 -0.00 -1.20

**COC[C@H]1CCC[C@@H](OC)[C@@H]1C(=O)O, C10H18O4**

Rotational constants (GHz): 0.918, 0.529, 0.391

32
COC[C@H]1CCC[C@@H](OC)[C@@H]1C(=O)O
H 3.88 -0.20 2.61
O -0.61 0.69 2.60
H -1.53 -0.90 0.55
C 0.34 -2.27 -0.97
C 0.21 0.34 0.37
H 2.29 -2.38 -0.04
C -2.05 0.75 -0.67
H 0.68 0.99 -0.36
C 1.21 -0.73 0.80
H -0.25 -0.61 -2.20
H 0.74 -1.33 1.59
O -1.47 1.57 -1.66
H -3.26 2.23 -2.47
H -1.82 3.21 -2.79
H 3.50 -1.71 1.76
C -1.05 -0.30 -0.24
H 2.45 -1.14 3.08
H -0.11 -2.93 -0.22
C -0.16 1.15 1.58
H -1.57 -1.69 -1.79
H -2.95 0.26 -1.07
H -0.23 2.89 2.24
C -2.33 2.62 -2.04
C 1.58 -1.62 -0.37
H -2.58 3.25 -1.18
C 3.07 -0.82 2.24
C -0.67 -1.22 -1.40
O 0.03 2.48 1.41
O 2.32 -0.04 1.34
H 2.09 -1.01 -1.12
H 0.62 -2.90 -1.81
H -2.37 1.36 0.19